Reaction enthalpies from bond strengths (calculated, isolated molecules, 298.15 K, bond dissociation enthalpies in kJ/mol, ±3 kJ/mol):

CC#CCN(C)C=Cc1ccc(C)cc1 + BrBr → Cc1ccc(Br)cc1 + CC#CCN(C)C=CBr: ΔH 4 kJ/mol
  broken: C-C in CC#CCN(C)C=Cc1ccc(C)cc1 496, Br-Br in BrBr 192
  formed: C-Br in Cc1ccc(Br)cc1 345, C-Br in CC#CCN(C)C=CBr 339

CC(=O)OC=CN(C)Cc1ccc([N+](=O)[O-])cc1 + Cl → O=[N+]([O-])c1ccc(CCl)cc1 + CNC=COC(C)=O: ΔH 15 kJ/mol
  broken: C-N in CC(=O)OC=CN(C)Cc1ccc([N+](=O)[O-])cc1 223, Cl-H in Cl 431
  formed: C-Cl in O=[N+]([O-])c1ccc(CCl)cc1 293, N-H in CNC=COC(C)=O 346